Computed vibrations (isolated molecules, harmonic)

**C=CC[C@@H](CO)Cc1ccc(C)cc1, C13H18O**

Harmonic vibrations (cm^-1): 14, 35, 38, 46, 68, 99, 135, 167, 204, 252, 292, 304, 328, 344, 384, 414, 415, 450, 491, 554, 593, 652, 653, 724, 766, 814, 842, 854, 857, 871, 935, 940, 955, 965, 980, 985, 1008, 1025, 1041, 1045, 1065, 1084, 1108, 1132, 1153, 1196, 1202, 1228, 1233, 1246, 1258, 1279, 1320, 1324, 1341, 1355, 1376, 1384, 1404, 1417, 1418, 1444, 1458, 1488, 1496, 1497, 1503, 1511, 1556, 1623, 1666, 1690, 3008, 3024, 3032, 3038, 3039, 3070, 3086, 3104, 3107, 3126, 3134, 3141, 3158, 3166, 3176, 3182, 3231, 3828
Zero-point energy: 7.603 eV
Entropy at 298.15 K (vibrations below 60 cm^-1 counted as 60): 514.5 J/(mol K)
Rotational constants (GHz): 1.892, 0.290, 0.273

**CN(C)c1ncc2c(n1)C[C@@H](C#COC(F)(F)F)C2, C12H12F3N3O**

Harmonic vibrations (cm^-1): 4, 24, 33, 60, 70, 76, 96, 112, 117, 180, 188, 204, 246, 275, 305, 310, 371, 375, 389, 433, 451, 481, 490, 516, 541, 569, 590, 620, 622, 653, 708, 744, 794, 811, 850, 883, 903, 915, 963, 971, 1015, 1032, 1070, 1087, 1132, 1141, 1163, 1179, 1214, 1218, 1222, 1240, 1254, 1259, 1264, 1271, 1308, 1318, 1321, 1325, 1390, 1395, 1444, 1451, 1472, 1480, 1491, 1494, 1499, 1512, 1516, 1573, 1602, 1658, 2372, 3006, 3010, 3037, 3045, 3054, 3104, 3104, 3106, 3124, 3158, 3169, 3172
Zero-point energy: 6.349 eV
Entropy at 298.15 K (vibrations below 60 cm^-1 counted as 60): 577.5 J/(mol K)
Rotational constants (GHz): 1.205, 0.114, 0.111